Relaxed molecules: calculated positions (Å); atoms in the order of the SMILES, hydrogens last

C=CC/C=N\OC(=O)COC(F)(F)F

| atom | x (Å) | y (Å) | z (Å) |
| --- | --- | --- | --- |
| C1 | 3.160 | 0.442 | 2.890 |
| C2 | 2.399 | 0.522 | 1.801 |
| C3 | 2.656 | -0.268 | 0.547 |
| C4 | 1.534 | -1.230 | 0.298 |
| N5 | 0.417 | -0.986 | -0.266 |
| O6 | 0.367 | 0.376 | -0.670 |
| C7 | -0.804 | 0.692 | -1.302 |
| O8 | -0.964 | 1.806 | -1.685 |
| C9 | -1.799 | -0.444 | -1.471 |
| O10 | -2.935 | 0.024 | -2.182 |
| C11 | -3.979 | 0.373 | -1.416 |
| F12 | -3.652 | 1.238 | -0.454 |
| F13 | -4.896 | 0.917 | -2.188 |
| F14 | -4.524 | -0.687 | -0.800 |
| H15 | 4.026 | -0.205 | 2.925 |
| H16 | 2.941 | 1.029 | 3.770 |
| H17 | 1.535 | 1.175 | 1.784 |
| H18 | 2.740 | 0.406 | -0.305 |
| H19 | 3.584 | -0.827 | 0.647 |
| H20 | 1.615 | -2.253 | 0.645 |
| H21 | -2.069 | -0.865 | -0.505 |
| H22 | -1.356 | -1.237 | -2.063 |

CCC(=S)OCc1ccc(N)cc1

| atom | x (Å) | y (Å) | z (Å) |
| --- | --- | --- | --- |
| C1 | -2.080 | -0.024 | -3.437 |
| C2 | -1.950 | 1.367 | -2.816 |
| C3 | -2.191 | 1.310 | -1.334 |
| S4 | -3.584 | 1.756 | -0.607 |
| O5 | -1.126 | 0.803 | -0.719 |
| C6 | -1.188 | 0.634 | 0.715 |
| C7 | 0.108 | 0.052 | 1.168 |
| C8 | 1.255 | 0.842 | 1.245 |
| C9 | 2.463 | 0.307 | 1.662 |
| C10 | 2.554 | -1.041 | 2.023 |
| N11 | 3.752 | -1.562 | 2.510 |
| C12 | 1.408 | -1.833 | 1.954 |
| C13 | 0.205 | -1.288 | 1.526 |
| H14 | -1.896 | 0.023 | -4.508 |
| H15 | -1.361 | -0.710 | -2.994 |
| H16 | -3.082 | -0.420 | -3.277 |
| H17 | -0.945 | 1.755 | -2.984 |
| H18 | -2.672 | 2.050 | -3.253 |
| H19 | -1.383 | 1.612 | 1.157 |
| H20 | -2.031 | -0.015 | 0.949 |
| H21 | 1.203 | 1.888 | 0.973 |
| H22 | 3.343 | 0.935 | 1.722 |
| H23 | 4.577 | -1.088 | 2.185 |
| H24 | 3.840 | -2.560 | 2.420 |
| H25 | 1.460 | -2.876 | 2.239 |
| H26 | -0.675 | -1.918 | 1.476 |

O[C@@H]1O[C@H]1CCl

| atom | x (Å) | y (Å) | z (Å) |
| --- | --- | --- | --- |
| O1 | -0.421 | -1.942 | -1.220 |
| C2 | -0.353 | -0.610 | -0.920 |
| O3 | 0.880 | 0.051 | -1.147 |
| C4 | 0.390 | -0.067 | 0.210 |
| C5 | 0.018 | 1.233 | 0.848 |
| Cl6 | -0.960 | 0.921 | 2.305 |
| H7 | 0.398 | -2.362 | -0.943 |
| H8 | -1.231 | -0.099 | -1.294 |
| H9 | 0.951 | -0.755 | 0.833 |
| H10 | 0.899 | 1.787 | 1.159 |
| H11 | -0.573 | 1.841 | 0.169 |

COc1ccc([C@@H](Br)C[SiH3])cc1

| atom | x (Å) | y (Å) | z (Å) |
| --- | --- | --- | --- |
| C1 | -3.873 | 0.291 | 1.593 |
| O2 | -2.599 | 0.468 | 2.181 |
| C3 | -1.522 | 0.078 | 1.451 |
| C4 | -1.599 | -0.504 | 0.186 |
| C5 | -0.429 | -0.863 | -0.474 |
| C6 | 0.819 | -0.655 | 0.103 |
| C7 | 2.086 | -0.986 | -0.624 |
| Br8 | 2.253 | -2.952 | -0.825 |
| C9 | 2.217 | -0.329 | -1.986 |
| Si10 | 2.153 | 1.551 | -1.878 |
| C11 | 0.876 | -0.080 | 1.374 |
| C12 | -0.278 | 0.287 | 2.044 |
| H13 | -4.077 | -0.764 | 1.403 |
| H14 | -4.589 | 0.674 | 2.312 |
| H15 | -3.957 | 0.851 | 0.660 |
| H16 | -2.551 | -0.681 | -0.289 |
| H17 | -0.500 | -1.328 | -1.449 |
| H18 | 2.939 | -0.737 | 0.002 |
| H19 | 1.421 | -0.674 | -2.649 |
| H20 | 3.162 | -0.624 | -2.445 |
| H21 | 2.585 | 2.119 | -3.170 |
| H22 | 0.791 | 2.025 | -1.571 |
| H23 | 3.073 | 2.011 | -0.816 |
| H24 | 1.838 | 0.083 | 1.841 |
| H25 | -0.239 | 0.734 | 3.026 |